Relaxed molecules, computed positions (Å). Atoms in the order of the SMILES, hydrogens last

O=C(/C=C/[C@H](O)[C@H]1CO1)[C@H]1CO1:

atom x y z
O1 -2.49 -1.32 0.81
C2 -1.93 -0.25 0.95
C3 -0.53 0.00 0.56
C4 0.21 -1.00 0.08
C5 1.63 -0.87 -0.35
O6 2.10 0.44 -0.11
C7 1.76 -1.23 -1.82
C8 1.62 -0.22 -2.85
O9 2.92 -0.69 -2.45
C10 -2.69 0.88 1.58
C11 -2.04 1.69 2.62
O12 -2.23 2.21 1.31
H13 -0.12 1.00 0.67
H14 -0.24 -1.98 -0.01
H15 2.23 -1.59 0.22
H16 2.91 0.53 -0.63
H17 1.55 -2.27 -2.06
H18 1.33 -0.52 -3.85
H19 1.40 0.80 -2.56
H20 -3.76 0.75 1.60
H21 -2.66 2.14 3.38
H22 -1.01 1.49 2.89

Double bonds: O1=C2, C3=C4

Angles: O1–C2–C3 124°, O1–C2–C10 119°, C3–C2–C10 118°, C2–C3–C4 120°, C3–C4–C5 125°, C4–C5–O6 110°, C4–C5–C7 110°, O6–C5–C7 111°, C5–C7–C8 121°, C5–C7–O9 114°, C8–C7–O9 60°, C7–C8–O9 59°, C7–O9–C8 61°, C2–C10–C11 119°, C2–C10–O12 117°, C11–C10–O12 59°, C10–C11–O12 59°, C10–O12–C11 62°

C5 [C@H]: H15, O6, C7 anticlockwise seen from C4
C3=C4 E: C2 and C5 on opposite sides

COc1ccc(C[C@H](CC#N)C(=O)O)cc1:

atom x y z
C1 2.58 3.50 -1.54
O2 2.49 2.14 -1.94
C3 1.83 1.30 -1.11
C4 1.72 -0.02 -1.55
C5 1.05 -0.96 -0.78
C6 0.49 -0.61 0.45
C7 -0.27 -1.62 1.27
C8 -1.79 -1.59 1.03
C9 -2.17 -1.83 -0.43
C10 -1.67 -3.12 -0.90
N11 -1.25 -4.14 -1.25
C12 -2.40 -0.29 1.48
O13 -3.04 0.46 0.79
O14 -2.16 -0.05 2.79
C15 0.62 0.71 0.88
C16 1.28 1.67 0.11
H17 3.14 3.60 -0.61
H18 3.10 4.01 -2.34
H19 1.59 3.93 -1.42
H20 2.15 -0.29 -2.50
H21 0.97 -1.98 -1.13
H22 -0.09 -1.46 2.33
H23 0.09 -2.62 1.03
H24 -2.24 -2.37 1.65
H25 -1.75 -1.04 -1.06
H26 -3.25 -1.80 -0.56
H27 -2.60 0.78 3.00
H28 0.21 1.00 1.84
H29 1.37 2.68 0.48

Double bond: C12=O13
Triple bond: C10#N11
Aromatic bonds: C3:C4, C3:C16, C4:C5, C5:C6, C6:C15, C15:C16

Angles: C1–O2–C3 117°, O2–C3–C4 116°, O2–C3–C16 125°, C4–C3–C16 120°, C3–C4–C5 120°, C4–C5–C6 121°, C5–C6–C7 121°, C5–C6–C15 118°, C7–C6–C15 121°, C6–C7–C8 114°, C7–C8–C9 113°, C7–C8–C12 112°, C9–C8–C12 109°, C8–C9–C10 111°, C9–C10–N11 178°, C8–C12–O13 126°, C8–C12–O14 112°, O13–C12–O14 123°, C6–C15–C16 122°, C3–C16–C15 119°

C8 [C@H]: H24, C9, C12 anticlockwise seen from C7